# Calculated electron affinities of radicals (gas phase, 298.15 K, ±0.5 kcal/mol)

radical: anion; electron affinity (kcal/mol)
- [C]#CC1(C(=O)NC(C(N)=O)(c2ncncn2)N(C)C)CC(F)CS1: [C-]#CC1(C(=O)NC(C(N)=O)(c2ncncn2)N(C)C)CC(F)CS1; 87.5
- C#CC1(C(=O)[N]C(C(N)=O)(c2ncncn2)N(C)C)CC(F)CS1: C#CC1(C(=O)[N-]C(C(N)=O)(c2ncncn2)N(C)C)CC(F)CS1; 84.5
- C#CC1(C(=O)NC(C([NH])=O)(c2ncncn2)N(C)C)CC(F)CS1: C#CC1(C(=O)NC(C([NH-])=O)(c2ncncn2)N(C)C)CC(F)CS1; 88.1
- C1CC2[N]COCC2CO1: C1CC2[N-]COCC2CO1; 35.1
- C=CCc1cc([CH]C#N)[nH]n1: C=CCc1cc([CH-]C#N)[nH]n1; 48.6
- C=CCC1=N[N]C(CC#N)=C1: C=CCc1cc(CC#N)[n-]n1; 76.0
- COC(=O)c1oc([NH])cc1SC: COC(=O)c1oc([NH-])cc1SC; 51.1
- O=CC1=C(Cl)[N]N=N1: O=Cc1nn[n-]c1Cl; 99.5